## Electron affinities of radicals (computed, gas phase, 298.15 K, ±0.5 kcal/mol)

radical: anion, electron affinity (kcal/mol)
CO[C]1CC([N+](=O)[O-])CCC1=O: CO[C-]1CC([N+](=O)[O-])CCC1=O, 43.1
COC1CC([N+](=O)[O-])C[CH]C1=O: COC1CC([N+](=O)[O-])C[CH-]C1=O, 50.7
CC(C)c1cccc(C([NH])=O)c1: CC(C)c1cccc(C([NH-])=O)c1, 70.0
COC(=O)c1ccc2c(c1)[N]C(C=O)=N2: COC(=O)c1ccc2nc(C=O)[n-]c2c1, 91.2